## Conformers (calculated, gas phase, atoms numbered as in the SMILES, hydrogens last, from a machine-learned potential, ±0.1 kcal/mol)

### NC(=O)c1cccc(/C=C/B(O)O)c1

conformer	shape	relative energy (kcal/mol)
1	H15-N1-C2-O3 -160°; N1-C2-C4-C5 19°; C7-C8-C9-C10 -178°; C9-C10-B11-O12 0°; C10-B11-O12-H22 -180°	0.00
2	H15-N1-C2-O3 10°; N1-C2-C4-C5 159°; C7-C8-C9-C10 168°; C9-C10-B11-O12 -1°; C10-B11-O12-H22 180°	0.29
3	H15-N1-C2-O3 -10°; N1-C2-C4-C5 20°; C7-C8-C9-C10 -7°; C9-C10-B11-O12 -1°; C10-B11-O12-H22 180°	0.42

### NC(=O)c1cccc(/C=C\B(O)O)c1

conformer	shape	relative energy (kcal/mol)
1	H15-N1-C2-O3 -160°; N1-C2-C4-C5 -158°; C7-C8-C9-C10 142°; C9-C10-B11-O12 -21°; C10-B11-O12-H22 0°	0.00
2	H15-N1-C2-O3 -160°; N1-C2-C4-C5 -156°; C7-C8-C9-C10 147°; C9-C10-B11-O12 -40°; C10-B11-O12-H22 1°	1.44
3	H15-N1-C2-O3 8°; N1-C2-C4-C5 159°; C7-C8-C9-C10 -147°; C9-C10-B11-O12 -12°; C10-B11-O12-H22 175°	1.50

### NC(=O)c1cccc(/C=C/Br)c1

conformer	shape	relative energy (kcal/mol)
1	H13-N1-C2-O3 9°; N1-C2-C4-C5 -17°; C7-C8-C9-C10 -168°	0.00
2	H13-N1-C2-O3 160°; N1-C2-C4-C5 -20°; C7-C8-C9-C10 15°	0.16
3	H13-N1-C2-O3 -10°; N1-C2-C4-C5 -158°; C7-C8-C9-C10 -161°	0.28
4	H13-N1-C2-O3 -159°; N1-C2-C4-C5 -161°; C7-C8-C9-C10 16°	0.28

### NC(=O)c1cccc(/C=C\Br)c1

conformer	shape	relative energy (kcal/mol)
1	H13-N1-C2-O3 -9°; N1-C2-C4-C5 -163°; C7-C8-C9-C10 148°	0.00
2	H13-N1-C2-O3 -8°; N1-C2-C4-C5 -165°; C7-C8-C9-C10 -160°	0.44
3	H13-N1-C2-O3 -160°; N1-C2-C4-C5 21°; C7-C8-C9-C10 -33°	0.48
4	H13-N1-C2-O3 9°; N1-C2-C4-C5 -17°; C7-C8-C9-C10 -30°	0.61

### NC(=O)c1cccc(/C=C\C(=O)O)c1

conformer	shape	relative energy (kcal/mol)
1	H15-N1-C2-O3 -163°; N1-C2-C4-C5 -161°; C7-C8-C9-C10 152°; C9-C10-C11-O12 8°; C10-C11-O13-H22 179°	0.00
2	H15-N1-C2-O3 9°; N1-C2-C4-C5 -19°; C7-C8-C9-C10 6°; C9-C10-C11-O12 0°; C10-C11-O13-H22 -180°	1.71
3	H15-N1-C2-O3 9°; N1-C2-C4-C5 -21°; C7-C8-C9-C10 32°; C9-C10-C11-O12 1°; C10-C11-O13-H22 -179°	1.76
4	H15-N1-C2-O3 -160°; N1-C2-C4-C5 -160°; C7-C8-C9-C10 -141°; C9-C10-C11-O12 -155°; C10-C11-O13-H22 179°	2.91

### NC(=O)c1cccc(/C=C\C(F)F)c1

conformer	shape	relative energy (kcal/mol)
1	H15-N1-C2-O3 -165°; N1-C2-C4-C5 -168°; C7-C8-C9-C10 140°; C9-C10-C11-F12 -146°	0.00
2	H15-N1-C2-O3 -160°; N1-C2-C4-C5 21°; C7-C8-C9-C10 -39°; C9-C10-C11-F12 100°	0.50
3	H15-N1-C2-O3 9°; N1-C2-C4-C5 -18°; C7-C8-C9-C10 -39°; C9-C10-C11-F12 -144°	0.58
4	H15-N1-C2-O3 -159°; N1-C2-C4-C5 -160°; C7-C8-C9-C10 -38°; C9-C10-C11-F12 -144°	0.80